Distorted molecules: computed positions (Å), relaxed positions (Å), forces (kcal/mol/Å, ±0.2) and work on the way back, half of force times distance (kcal/mol); atoms in the order of the SMILES, hydrogens last

## O=C1NC(=O)[C@H](Br)[C@@H]1CO

atom x y z x0 y0 z0 Fx Fy Fz work
O1 -1.787 0.838 -1.025 -1.784 0.890 -1.068 -22.3 14.7 -51.7 1.5
C2 -1.098 0.412 -0.166 -1.127 0.442 -0.160 -21.8 17.1 67.2 0.8
N3 -1.385 0.692 1.207 -1.352 0.672 1.182 125.8 -79.2 -56.9 3.6
C4 -0.368 0.122 2.031 -0.386 0.137 2.020 -53.5 28.5 -41.6 0.9
O5 -0.450 0.113 3.200 -0.424 0.122 3.219 9.8 -7.3 61.7 0.7
C6 0.703 -0.394 1.143 0.715 -0.401 1.113 20.9 -32.1 -19.6 0.5
Br7 2.139 0.892 1.208 2.178 0.881 1.217 6.9 4.3 2.6 0.1
C8 0.079 -0.482 -0.269 0.073 -0.482 -0.269 25.9 17.9 11.2 -0.1
C9 0.932 -0.167 -1.521 0.903 -0.185 -1.514 -32.6 -23.5 6.3 0.7
O10 0.198 -0.528 -2.673 0.181 -0.523 -2.675 -38.9 25.3 -1.1 0.4
H11 -2.135 1.166 1.514 -2.146 1.190 1.526 -70.0 44.1 29.1 1.1
H12 1.122 -1.365 1.502 1.117 -1.335 1.490 -8.8 21.4 -5.0 0.4
H13 -0.322 -1.459 -0.391 -0.333 -1.492 -0.387 -6.1 -24.2 -4.1 0.4
H14 1.218 0.852 -1.537 1.201 0.866 -1.518 7.2 24.7 0.8 0.1
H15 1.794 -0.790 -1.516 1.807 -0.792 -1.507 18.3 -8.5 1.3 0.1
H16 -0.659 0.006 -2.653 -0.622 0.009 -2.669 39.2 -23.2 -0.3 0.7

Sum of the work: 11.9 kcal/mol. Energy above the relaxed shape: 11.7 kcal/mol

## CO/C(CCc1ccccc1)=N/CB(O)O

atom x y z x0 y0 z0 Fx Fy Fz work
C1 0.797 1.385 3.244 0.777 1.344 3.289 -166.5 -5.9 138.6 4.9
O2 -0.474 1.498 2.482 -0.403 1.500 2.510 35.6 -21.9 13.6 1.4
C3 -0.812 0.371 1.706 -0.727 0.457 1.708 68.3 46.9 34.7 5.0
C4 -1.915 0.815 0.920 -1.943 0.806 0.899 -90.2 -32.5 -29.6 1.7
C5 -1.541 1.779 -0.248 -1.592 1.748 -0.266 -27.5 -24.6 -13.1 1.2
C6 -0.682 1.029 -1.273 -0.688 1.083 -1.265 8.0 42.8 3.2 1.1
C7 -1.227 0.367 -2.421 -1.222 0.356 -2.330 -14.3 33.4 96.5 4.2
C8 -0.366 -0.348 -3.172 -0.396 -0.347 -3.199 -73.4 -24.9 -62.7 1.9
C9 0.954 -0.346 -2.983 0.982 -0.335 -3.011 69.4 -37.3 -37.4 1.3
C10 1.499 0.383 -1.969 1.527 0.394 -1.961 24.0 24.4 22.7 0.6
C11 0.719 1.154 -1.101 0.696 1.102 -1.098 -34.9 -51.5 -42.4 1.7
N12 -0.041 -0.627 1.665 -0.014 -0.590 1.702 -1.8 19.6 17.8 0.7
C13 -0.336 -1.693 0.772 -0.302 -1.699 0.795 23.5 10.1 -57.2 -0.3
B14 1.019 -2.394 0.247 1.067 -2.331 0.318 47.8 136.5 127.4 10.0
O15 1.038 -3.308 -0.607 1.064 -3.330 -0.606 40.9 -105.2 -88.4 1.6
O16 2.259 -1.871 0.924 2.236 -1.896 0.859 -21.5 -124.5 -110.6 5.4
H17 0.862 2.298 3.918 0.862 2.255 3.872 -1.7 -24.9 -28.8 1.2
H18 1.548 1.226 2.681 1.648 1.223 2.647 121.0 -18.8 -95.1 7.7
H19 0.662 0.450 3.954 0.699 0.476 3.940 10.7 42.0 -30.8 1.0
H20 -2.661 1.284 1.642 -2.649 1.302 1.564 19.2 -10.5 -25.7 1.0
H21 -2.404 -0.164 0.497 -2.411 -0.100 0.518 11.3 46.2 11.9 1.6
H22 -2.507 2.100 -0.734 -2.517 2.059 -0.751 22.2 -4.0 12.4 -0.1
H23 -1.030 2.642 0.169 -1.116 2.641 0.139 0.7 0.3 -3.2 0.0
H24 -2.327 0.324 -2.397 -2.296 0.337 -2.474 14.3 -2.6 -18.2 0.9
H25 -0.860 -0.868 -4.002 -0.826 -0.908 -4.016 16.3 -3.3 3.8 0.3
H26 1.593 -0.964 -3.699 1.625 -0.887 -3.681 -17.7 23.3 28.7 0.9
H27 2.565 0.412 -1.830 2.598 0.408 -1.807 6.7 -3.1 -1.2 0.1
H28 1.186 1.650 -0.302 1.125 1.665 -0.278 4.6 17.5 21.1 0.2
H29 -0.955 -1.355 -0.103 -0.911 -1.422 -0.069 7.4 -16.2 17.0 1.0
H30 -0.795 -2.438 1.333 -0.860 -2.467 1.341 -31.9 -35.4 17.9 1.6
H31 1.938 -3.689 -0.803 1.953 -3.641 -0.791 -34.7 16.3 8.1 0.2
H32 1.998 -1.190 1.428 2.013 -1.206 1.499 -36.0 87.6 69.0 1.5

Sum of the work: 61.4 kcal/mol. Energy above the relaxed shape: 60.8 kcal/mol

## CC(=C=O)C[S@@](C)=O

atom x y z x0 y0 z0 Fx Fy Fz work
C1 0.671 -0.171 1.972 0.671 -0.171 1.972 -23.2 -8.6 -7.1 0.0
C2 -0.152 -0.730 0.762 -0.050 -0.702 0.755 228.0 65.0 -13.6 12.6
C3 -1.314 -1.061 0.834 -1.314 -1.061 0.834 -165.0 -48.0 10.4 0.0
O4 -2.432 -1.387 0.901 -2.432 -1.387 0.901 -10.5 -2.5 0.6 0.0
C5 0.664 -0.847 -0.551 0.664 -0.847 -0.551 -23.3 -1.9 8.5 0.0
S6 0.910 0.719 -1.468 0.910 0.719 -1.468 -1.8 -2.0 6.6 0.0
C7 -0.823 1.084 -1.740 -0.823 1.084 -1.740 -0.5 0.5 -0.9 0.0
O8 1.405 1.727 -0.500 1.405 1.727 -0.500 0.3 0.2 -1.7 0.0
H9 0.010 -0.129 2.835 0.010 -0.129 2.835 2.5 1.4 2.9 0.0
H10 1.510 -0.823 2.219 1.510 -0.823 2.219 -3.0 -2.5 -4.5 0.0
H11 1.056 0.825 1.769 1.056 0.825 1.769 -3.1 -1.5 -5.1 0.0
H12 0.162 -1.524 -1.245 0.162 -1.524 -1.245 2.3 0.2 -2.7 0.0
H13 1.676 -1.219 -0.385 1.676 -1.219 -0.385 -3.1 0.2 6.2 0.0
H14 -0.857 2.048 -2.242 -0.857 2.048 -2.242 0.0 -0.5 0.2 0.0
H15 -1.264 0.317 -2.375 -1.264 0.317 -2.375 0.1 0.2 0.3 0.0
H16 -1.327 1.141 -0.777 -1.327 1.141 -0.777 0.1 0.1 -0.1 0.0

Sum of the work: 12.6 kcal/mol. Energy above the relaxed shape: 11.6 kcal/mol

## [SiH3]BCc1ccc(Cl)cc1

atom x y z x0 y0 z0 Fx Fy Fz work
Si1 2.276 -1.473 -0.893 2.274 -1.490 -0.880 3.1 -6.0 1.4 0.1
B2 0.729 -0.534 -1.742 0.745 -0.497 -1.726 35.1 22.6 -5.0 0.7
C3 -0.698 -0.943 -1.556 -0.749 -0.909 -1.533 -67.0 32.6 -9.7 2.2
C4 -0.803 -0.052 -0.284 -0.820 -0.052 -0.284 14.7 -30.0 20.7 -0.1
C5 -1.030 1.310 -0.353 -1.038 1.327 -0.379 -3.4 8.9 -43.1 0.6
C6 -1.039 2.138 0.746 -1.051 2.131 0.753 1.7 -32.6 16.9 0.2
C7 -0.829 1.567 1.992 -0.820 1.554 1.994 0.9 -15.9 -9.4 0.1
Cl8 -0.831 2.558 3.382 -0.831 2.548 3.409 -0.2 5.6 10.6 0.1
C9 -0.613 0.179 2.125 -0.578 0.192 2.119 3.1 31.5 -19.6 0.3
C10 -0.546 -0.617 1.010 -0.570 -0.600 0.980 -20.8 40.2 -39.0 1.2
H11 3.170 -2.008 -1.958 3.151 -2.014 -1.955 -1.5 1.5 2.5 0.0
H12 1.811 -2.619 -0.081 1.827 -2.646 -0.068 1.1 -2.1 0.7 0.0
H13 3.090 -0.615 0.003 3.102 -0.619 -0.018 -1.1 0.5 -2.5 0.0
H14 0.983 0.507 -2.299 0.965 0.510 -2.328 -3.9 -6.2 0.2 0.0
H15 -1.488 -0.541 -2.272 -1.445 -0.550 -2.287 26.8 -11.8 15.1 0.5
H16 -0.952 -1.951 -1.324 -0.944 -1.949 -1.289 0.0 -16.9 7.1 0.1
H17 -1.211 1.761 -1.348 -1.210 1.770 -1.351 3.3 -7.9 15.8 -0.1
H18 -1.248 3.154 0.630 -1.232 3.193 0.678 -3.9 32.4 0.0 0.6
H19 -0.401 -0.216 3.066 -0.398 -0.236 3.094 2.6 -12.7 32.6 0.6
H20 -0.417 -1.649 1.085 -0.380 -1.661 1.069 9.2 -33.9 4.8 0.3

Sum of the work: 7.4 kcal/mol. Energy above the relaxed shape: 7.4 kcal/mol

## C=CCCC(=O)CF

atom x y z x0 y0 z0 Fx Fy Fz work
C1 -1.184 2.095 1.730 -1.184 2.095 1.730 9.8 -1.6 -0.6 0.0
C2 -0.885 0.851 1.361 -0.885 0.851 1.361 -51.0 -17.3 -6.7 0.0
C3 0.373 0.199 1.107 0.515 0.352 1.170 121.4 135.0 47.7 20.4
C4 0.815 -0.014 -0.280 0.815 -0.014 -0.280 -17.0 -26.5 -28.1 0.0
C5 0.082 -1.240 -0.752 0.082 -1.240 -0.752 2.8 -7.3 -22.8 0.0
O6 -0.616 -1.928 -0.042 -0.616 -1.928 -0.042 0.3 1.9 0.5 0.0
C7 0.235 -1.638 -2.207 0.235 -1.638 -2.207 -2.1 -3.4 -0.2 0.0
F8 1.124 -0.821 -2.878 1.124 -0.821 -2.878 0.3 0.7 0.9 0.0
H9 -0.407 2.822 1.929 -0.407 2.822 1.929 1.1 0.1 -0.3 0.0
H10 -2.208 2.418 1.849 -2.208 2.418 1.849 0.2 -1.9 0.0 0.0
H11 -1.680 0.139 1.174 -1.680 0.139 1.174 -15.2 6.2 2.4 0.0
H12 0.678 -0.528 1.794 0.678 -0.528 1.794 -4.3 -37.0 16.0 0.0
H13 1.218 1.121 1.490 1.218 1.121 1.490 -44.6 -50.8 -19.3 0.0
H14 0.575 0.810 -0.957 0.575 0.810 -0.957 -1.1 0.6 3.7 0.0
H15 1.881 -0.205 -0.429 1.881 -0.205 -0.429 -0.9 1.1 7.3 0.0
H16 -0.737 -1.572 -2.696 -0.737 -1.572 -2.696 0.2 -0.1 -0.1 0.0
H17 0.594 -2.665 -2.258 0.594 -2.665 -2.258 -0.1 0.1 -0.5 0.0

Sum of the work: 20.4 kcal/mol. Energy above the relaxed shape: 23.8 kcal/mol